Distorted molecules: calculated positions (Å) and forces (kJ/mol/Å, ±0.9); atoms in the order of the SMILES, hydrogens last

## CC(=O)CC(=S)OCCN

Energy above the relaxed shape: 46.2 kJ/mol

atom	x (Å)	y (Å)	z (Å)	Fx (kJ/mol/Å)	Fy (kJ/mol/Å)	Fz (kJ/mol/Å)
C1	2.854	-1.791	0.604	-15.9	-33.8	171.9
C2	1.572	-0.993	0.518	-167.9	-134.1	59.2
O3	0.471	-1.547	0.665	189.7	115.9	-37.1
C4	1.733	0.513	0.313	-6.6	-114.5	-175.6
C5	0.490	1.270	0.559	-122.6	-0.3	-141.0
S6	0.239	2.259	1.802	-8.3	27.0	49.4
O7	-0.389	1.020	-0.457	172.5	-67.4	67.9
C8	-1.718	1.469	-0.374	-7.6	107.8	-49.6
C9	-2.594	0.513	-1.094	49.4	-259.6	-72.3
N10	-2.629	-0.809	-0.349	256.2	343.1	167.1
H11	3.386	-1.487	1.552	-59.6	-28.7	-73.5
H12	3.541	-1.531	-0.164	45.4	6.8	-85.2
H13	2.658	-2.888	0.661	7.3	97.2	-21.7
H14	2.063	0.608	-0.759	-39.4	8.7	78.1
H15	2.533	0.854	0.905	84.8	47.2	80.4
H16	-1.712	2.470	-0.834	-41.1	-21.1	27.4
H17	-1.991	1.507	0.648	-38.4	31.3	100.8
H18	-3.616	0.847	-1.164	-19.4	42.0	2.6
H19	-2.192	0.358	-2.128	-35.1	29.5	57.6
H20	-3.106	-1.480	-0.818	-146.7	-218.4	-171.1
H21	-1.663	-1.122	-0.132	-96.8	21.6	-35.2

## CC(C)(C)/C=C\OCC1CC1

Energy above the relaxed shape: 40.7 kJ/mol

atom	x (Å)	y (Å)	z (Å)	Fx (kJ/mol/Å)	Fy (kJ/mol/Å)	Fz (kJ/mol/Å)
C1	-1.065	1.352	-0.777	-107.4	124.6	-107.3
C2	-1.752	0.032	-1.123	44.9	-17.2	7.5
C3	-2.478	0.171	-2.446	-154.7	-31.1	15.4
C4	-2.728	-0.346	-0.028	62.4	-142.8	69.6
C5	-0.714	-1.059	-1.263	74.0	-124.4	-163.9
C6	0.193	-1.477	-0.373	-188.1	182.3	113.0
O7	0.186	-0.998	0.934	-6.1	-11.0	-97.5
C8	1.452	-1.057	1.538	108.2	-78.9	-10.5
C9	2.467	-0.082	0.983	-62.2	85.5	145.6
C10	3.482	0.466	1.965	70.4	45.4	-114.3
C11	2.330	1.365	1.486	124.4	-191.4	2.9
H12	-0.535	1.320	0.136	71.3	-31.2	88.1
H13	-1.833	2.178	-0.633	72.1	-87.5	-42.7
H14	-0.378	1.634	-1.599	-32.1	1.0	47.8
H15	-1.818	0.464	-3.238	39.1	14.8	-44.1
H16	-3.290	0.925	-2.364	51.0	-29.5	-4.5
H17	-2.983	-0.782	-2.732	44.5	55.3	18.1
H18	-3.469	0.402	0.101	-80.3	66.2	4.2
H19	-2.200	-0.481	0.937	-23.5	14.9	-51.4
H20	-3.197	-1.322	-0.255	3.9	52.4	4.8
H21	-0.629	-1.643	-2.252	-30.9	108.6	142.9
H22	0.878	-2.228	-0.578	121.8	-127.2	-28.8
H23	1.861	-2.093	1.422	-27.1	51.7	20.9
H24	1.298	-0.862	2.601	1.1	-1.1	-7.1
H25	2.794	-0.225	-0.023	4.7	-4.6	-45.9
H26	4.520	0.668	1.569	-136.0	-21.8	55.4
H27	3.447	0.090	2.976	-0.2	5.6	3.3
H28	1.587	1.563	2.220	-55.0	17.2	17.3
H29	2.576	2.118	0.788	9.5	74.2	-38.6

## C=C[C@@H](CC(C)=O)S/C=C/CO

Energy above the relaxed shape: 37.4 kJ/mol

atom	x (Å)	y (Å)	z (Å)	Fx (kJ/mol/Å)	Fy (kJ/mol/Å)	Fz (kJ/mol/Å)
C1	1.578	-0.985	1.446	-106.3	-49.3	149.9
C2	0.337	-1.050	0.967	-12.7	-3.3	-62.1
C3	-0.018	-0.551	-0.422	133.1	-33.4	51.9
C4	-0.432	-1.708	-1.302	-17.4	7.8	-154.3
C5	0.727	-2.609	-1.781	30.6	126.7	25.3
C6	0.325	-3.980	-2.301	133.4	66.7	366.7
O7	1.872	-2.177	-1.730	-92.9	-87.3	-23.1
S8	-1.364	0.621	-0.360	-38.3	56.1	4.7
C9	-0.631	1.894	0.612	52.9	-64.7	-1.2
C10	-1.284	2.982	1.016	-13.9	-14.2	-7.0
C11	-0.639	4.019	1.842	-66.2	112.0	76.5
O12	-0.597	5.300	1.217	18.0	-5.4	-102.1
H13	1.774	-1.323	2.461	1.0	-10.2	-20.1
H14	2.392	-0.551	0.951	82.4	52.2	-88.5
H15	-0.482	-1.522	1.528	39.5	29.3	-15.7
H16	0.883	-0.069	-0.862	-57.0	-26.3	19.9
H17	-0.893	-1.292	-2.250	32.4	-47.8	79.8
H18	-1.193	-2.314	-0.827	-26.3	-13.9	12.7
H19	-0.498	-3.926	-2.906	-195.7	4.4	-150.7
H20	1.177	-4.410	-2.740	82.6	-75.2	-64.5
H21	0.054	-4.522	-1.340	21.3	25.1	-121.1
H22	0.414	1.693	0.908	-58.3	22.1	-16.0
H23	-2.319	3.132	0.742	-9.2	4.8	-4.3
H24	-1.178	4.225	2.786	4.7	-32.6	-45.7
H25	0.352	3.756	2.121	93.5	-59.6	19.3
H26	-0.202	5.169	0.333	-31.3	16.2	69.4

## NC(=O)/C(Cc1ccc(F)cc1)=N/O

Energy above the relaxed shape: 411.2 kJ/mol

atom	x (Å)	y (Å)	z (Å)	Fx (kJ/mol/Å)	Fy (kJ/mol/Å)	Fz (kJ/mol/Å)
N1	2.618	-2.126	1.145	28.0	440.0	339.5
C2	1.958	-1.533	0.181	46.8	27.3	-430.0
O3	1.894	-2.115	-0.926	-108.4	79.2	117.5
C4	1.599	-0.040	0.233	578.7	-215.5	915.0
C5	1.049	0.617	-0.767	-470.0	219.5	-830.2
C6	-0.589	0.531	-0.617	483.6	-270.9	-170.9
C7	-1.181	1.601	-0.174	-695.2	-527.6	-5.8
C8	-2.557	1.474	0.147	-151.4	-135.3	-49.8
C9	-3.265	0.318	-0.156	27.8	-325.3	-191.7
F10	-4.682	0.097	-0.032	276.3	113.0	22.8
C11	-2.570	-0.861	-0.825	276.9	794.5	379.9
C12	-1.186	-0.704	-0.935	-99.9	-96.3	-230.1
N13	2.146	0.582	1.370	-227.5	-435.5	-452.1
O14	1.844	1.894	1.339	4.8	82.5	20.5
H15	2.714	-3.063	1.163	48.5	-322.8	-15.5
H16	2.876	-1.539	1.962	-44.4	-100.5	-78.5
H17	1.269	-0.008	-1.786	-37.3	140.5	221.1
H18	1.316	1.700	-0.981	-8.4	-139.7	74.6
H19	-0.740	2.371	0.065	430.6	740.4	211.3
H20	-3.131	2.210	0.625	-36.2	124.0	43.7
H21	-3.079	-1.622	-1.110	-305.4	-469.3	-179.4
H22	-0.657	-1.421	-1.660	-40.0	89.1	174.5
H23	2.223	1.991	2.193	22.1	188.8	113.5

## COC(=O)C/N=C(\CC(N)=O)OC

Energy above the relaxed shape: 54.8 kJ/mol

atom	x (Å)	y (Å)	z (Å)	Fx (kJ/mol/Å)	Fy (kJ/mol/Å)	Fz (kJ/mol/Å)
C1	-2.760	0.698	-2.544	188.6	-149.1	-307.2
O2	-1.288	0.648	-2.523	-163.2	4.2	-19.9
C3	-0.832	-0.035	-1.491	264.0	66.6	-71.3
O4	-1.449	-0.622	-0.673	-116.1	-70.9	92.5
C5	0.709	0.109	-1.496	-8.9	46.3	24.5
N6	1.286	-0.702	-0.465	1.6	-135.9	-165.9
C7	1.418	-0.286	0.689	-11.8	159.1	178.4
C8	1.155	1.133	1.168	-0.8	-91.7	273.0
C9	-0.333	1.429	1.373	198.1	-394.9	226.1
N10	-0.937	0.656	2.342	51.3	37.8	-9.1
O11	-0.923	2.167	0.707	-244.5	363.2	-284.2
O12	1.811	-1.074	1.726	12.2	81.2	-41.0
C13	2.066	-2.409	1.370	-77.5	-124.6	44.7
H14	-2.961	1.236	-3.457	-20.7	23.9	-1.7
H15	-3.163	-0.308	-2.646	4.9	5.1	27.3
H16	-3.083	1.182	-1.720	-109.3	139.3	253.8
H17	0.920	1.194	-1.393	-17.7	-38.6	2.8
H18	1.119	-0.183	-2.464	-22.7	-8.9	6.1
H19	1.557	1.858	0.527	47.0	86.1	-91.9
H20	1.636	1.238	2.189	-30.5	-9.1	-114.1
H21	-1.944	0.623	2.290	26.3	-19.8	7.5
H22	-0.413	-0.148	2.646	-32.8	-7.3	13.1
H23	2.340	-2.908	2.310	-1.0	15.6	-38.2
H24	1.120	-2.853	0.993	72.6	8.7	0.1
H25	2.862	-2.516	0.638	-9.3	13.9	-5.4

## COC(C)(Cc1ccco1)OC

Energy above the relaxed shape: 42.1 kJ/mol

atom	x (Å)	y (Å)	z (Å)	Fx (kJ/mol/Å)	Fy (kJ/mol/Å)	Fz (kJ/mol/Å)
C1	-1.008	2.080	-0.179	82.2	38.7	-52.9
O2	-0.596	1.082	0.743	-47.6	57.3	-26.2
C3	-0.856	-0.223	0.317	113.8	-58.3	-70.3
C4	-0.375	-1.065	1.453	155.9	-86.7	128.5
C5	-0.127	-0.608	-1.006	80.5	202.0	37.2
C6	1.362	-0.363	-0.964	24.7	-179.9	19.8
C7	2.439	-1.230	-0.784	-189.7	1.7	27.3
C8	3.612	-0.466	-0.802	80.1	156.0	-115.0
C9	3.217	0.822	-1.118	-128.1	-118.7	83.1
O10	1.800	0.880	-1.147	200.2	66.6	-34.5
O11	-2.186	-0.464	-0.011	-60.2	37.9	65.9
C12	-3.084	-0.210	1.080	-122.5	-122.9	-207.5
H13	-2.017	1.920	-0.536	-16.1	-19.3	-12.9
H14	-0.986	3.044	0.326	10.5	-14.5	16.7
H15	-0.290	2.131	-1.032	-60.6	-1.6	48.5
H16	-0.830	-0.758	2.407	0.9	-10.9	-37.6
H17	0.751	-0.984	1.624	-144.4	12.9	-47.0
H18	-0.571	-2.132	1.279	-13.2	32.2	1.1
H19	-0.332	-1.623	-1.195	-16.0	-113.2	-24.7
H20	-0.554	0.003	-1.817	4.7	-31.8	23.7
H21	2.322	-2.283	-0.611	10.1	-10.4	1.0
H22	4.661	-0.789	-0.789	-72.8	11.4	18.5
H23	3.732	1.742	-1.240	8.6	41.2	-7.7
H24	-3.066	-1.006	1.797	7.2	-49.7	40.3
H25	-4.083	-0.203	0.583	66.5	17.0	63.2
H26	-2.872	0.698	1.551	25.4	143.1	61.7